# Computed conformers (gas phase, atoms numbered as in the SMILES, hydrogens last, ±0.1 kcal/mol)

## N#Cc1cc(/C=N/O)nnc1OC(F)(F)F

| conformer | shape | relative energy (kcal/mol) |
| --- | --- | --- |
| 1 | C4-C5-C6-N7 -1°; C6-N7-O8-H19 180°; N10-C11-O12-C13 -2°; C11-O12-C13-F14 -179° | 0.00 |
| 2 | C4-C5-C6-N7 -180°; C6-N7-O8-H19 180°; N10-C11-O12-C13 0°; C11-O12-C13-F14 180° | 5.14 |

## CC(=N)OCCC(=O)O

| conformer | shape | relative energy (kcal/mol) |
| --- | --- | --- |
| 1 | C1-C2-O4-C5 -178°; C2-O4-C5-C6 -75°; O4-C5-C6-C7 132°; C5-C6-C7-O8 123°; C6-C7-O9-H18 -1°; hydrogen bond O9-H···N3 1.80 Å | 0.00 |
| 2 | C1-C2-O4-C5 177°; C2-O4-C5-C6 -177°; O4-C5-C6-C7 68°; C5-C6-C7-O8 25°; C6-C7-O9-H18 -178° | 0.76 |
| 3 | C1-C2-O4-C5 -178°; C2-O4-C5-C6 -80°; O4-C5-C6-C7 -173°; C5-C6-C7-O8 -1°; C6-C7-O9-H18 180° | 0.85 |
| 4 | C1-C2-O4-C5 -179°; C2-O4-C5-C6 -81°; O4-C5-C6-C7 -67°; C5-C6-C7-O8 -28°; C6-C7-O9-H18 177° | 0.88 |
| 5 | C1-C2-O4-C5 -179°; C2-O4-C5-C6 -179°; O4-C5-C6-C7 -180°; C5-C6-C7-O8 0°; C6-C7-O9-H18 180° | 1.30 |

## C=C[C@H]1C[C@H](N)C[C@H](N(C)[C@H]2Cc3c(coc3Br)C[C@@H]2Br)S1

| conformer | shape | relative energy (kcal/mol) |
| --- | --- | --- |
| 1 | C1-C2-C3-C4 6°; C4-C5-N6-H30 178°; C7-C8-N9-C10 -67°; C8-N9-C11-C12 154°; C2 on C3 axial; N6 on C5 equatorial; N9 on C8 equatorial | 0.00 |
| 2 | C1-C2-C3-C4 5°; C4-C5-N6-H30 178°; C7-C8-N9-C10 -73°; C8-N9-C11-C12 -37°; C2 on C3 axial; N6 on C5 equatorial; N9 on C8 equatorial | 0.13 |
| 3 | C1-C2-C3-C4 -137°; C4-C5-N6-H30 58°; C7-C8-N9-C10 -58°; C8-N9-C11-C12 94°; C2 on C3 axial; N6 on C5 equatorial; N9 on C8 equatorial | 0.51 |
| 4 | C1-C2-C3-C4 -137°; C4-C5-N6-H30 179°; C7-C8-N9-C10 80°; C8-N9-C11-C12 107°; C2 on C3 axial; N6 on C5 equatorial; N9 on C8 equatorial | 1.32 |
| 5 | C1-C2-C3-C4 -113°; C4-C5-N6-H30 -174°; C7-C8-N9-C10 -57°; C8-N9-C11-C12 90° | 3.46 |